## Reaction enthalpies from bond strengths (calculated, gas phase, 298.15 K, bond dissociation enthalpies in kcal/mol, machine-learned potential, ±0.5 kcal/mol)

COc1cnnnc1F + hydrogen ([H][H]) -> hydrogen fluoride (F) + COc1cnnnc1: ΔH -17.9 kcal/mol
  broken: F-C in COc1cnnnc1F 119.8, H-H in hydrogen ([H][H]) 104.1
  formed: F-H in hydrogen fluoride (F) 136.3, C-H in COc1cnnnc1 105.5